Calculated bonds broken and formed (gas phase, 298.15 K, bond dissociation enthalpies in kJ/mol, machine-learned potential, ±2 kJ/mol)

NCC1CCCC(N)N1 + N → NC1CCCC(N)N1 + CN: ΔH 38 kJ/mol
  broken: C-C in NCC1CCCC(N)N1 324, N-H in N 449
  formed: C-N in NC1CCCC(N)N1 347, C-H in CN 388